Computed geometry (gas phase, Å, at the energy minimum):

C[C@@H]1CC[C@@H]2CCNC[C@H]2C[C@@H]1S(=O)(=O)c1cccn1C(N)=O, C16H25N3O3S:

Rotational constants (GHz): 0.321, 0.202, 0.167

48
C16H25N3O3S
H 0.704 -0.971 0.226
H 1.837 3.074 2.148
C -0.696 -1.485 -4.309
C 0.375 0.868 2.722
H 1.517 -0.915 2.389
C 0.874 3.033 1.634
H -0.583 1.164 3.160
H -1.571 1.866 1.130
H 1.726 -3.100 -0.706
C 0.923 3.877 0.376
H -1.017 0.143 -1.146
N 2.404 -2.448 -1.081
O -2.199 -2.748 -0.507
H -1.158 -1.262 -5.254
C -1.344 -1.925 -3.128
N 0.858 -1.774 -2.724
C 0.517 1.566 1.365
C -0.645 2.440 -0.696
H 1.136 4.916 0.626
H 0.124 3.458 2.307
H 1.141 1.274 3.387
H -2.247 -0.215 2.434
H -0.397 4.416 -1.082
H 3.363 -2.505 -0.791
C -0.512 -1.440 1.939
C -0.755 1.495 0.503
C -1.147 0.108 -0.061
H 1.734 3.513 -0.275
C -0.379 -2.110 -2.168
C 0.638 -1.393 -4.029
H 1.479 -1.101 -4.631
H -0.246 -2.494 2.052
H -2.644 -1.843 1.883
H 0.461 -0.985 3.785
H -2.209 -0.074 0.106
C 2.202 -1.778 -2.230
H 1.351 1.117 0.808
C -1.933 -1.258 2.463
H 0.144 2.045 -1.361
H -1.981 -1.589 3.500
N -0.374 3.803 -0.279
C -0.361 -1.094 0.446
H -2.395 -2.084 -2.961
S -0.782 -2.543 -0.524
O 3.057 -1.186 -2.846
H -1.582 2.418 -1.254
O 0.076 -3.623 -0.095
C 0.518 -0.649 2.747

C[C@@H]1CC[C@H]2CCNC[C@@H]2C[C@@H]1S(=O)(=O)c1cccn1C(N)=O, C16H25N3O3S:

Rotational constants (GHz): 0.451, 0.151, 0.145

48
C16H25N3O3S
H -1.850 2.607 0.415
C 2.582 2.365 -0.826
C 1.387 1.648 -0.184
O 1.066 -2.850 -1.457
H 0.584 -1.582 3.952
S 0.856 -2.388 -0.118
H 1.524 0.110 -1.693
H -0.106 2.328 -1.577
C 0.245 3.866 -0.137
H 0.092 -0.504 0.928
H -3.019 -5.394 0.159
C -0.490 -3.313 0.502
H 2.491 2.281 -1.914
H 0.338 3.954 0.952
C -0.824 -0.433 -2.439
H -0.657 4.412 -0.424
H 1.136 -2.239 2.434
H -0.781 1.532 1.265
H -2.570 0.258 0.359
H -0.946 -4.400 -1.315
H 2.927 3.880 0.478
H -2.472 1.023 -1.207
H 1.584 5.529 -0.492
N 2.706 3.777 -0.505
C -2.279 -4.682 0.475
H -0.195 -1.239 -2.813
C -1.026 -0.533 -0.927
C -1.198 -4.181 -0.293
H 3.508 1.860 -0.546
N 0.379 -1.996 3.061
O 1.956 -2.463 0.816
H -2.824 -4.184 2.582
C -1.866 0.641 -0.382
C 0.282 -0.688 -0.134
H 2.380 -0.234 -0.209
C 1.468 4.489 -0.796
H -1.795 -0.502 -2.928
H 1.517 1.692 0.906
C -2.211 -4.090 1.705
C -1.119 1.810 0.262
C -0.842 -2.553 2.968
O -1.697 -2.494 3.820
H -0.379 0.517 -2.731
N -1.121 -3.249 1.747
H 1.337 4.484 -1.882
C 0.080 2.387 -0.498
H -1.613 -1.438 -0.753
C 1.451 0.179 -0.607

NN[C@@H]1CCNCN1, C4H12N4:

Rotational constants (GHz): 4.232, 1.428, 1.145

20
C4H12N4
N -0.226 0.378 2.034
N 0.528 0.185 -2.048
H 1.153 -1.173 2.189
H -0.565 0.209 2.972
C -1.315 0.831 1.175
H -0.343 -1.641 1.359
C 0.387 -0.831 1.496
H -1.758 1.726 1.608
N 0.984 -0.578 0.201
C -0.031 -0.094 -0.747
N 1.296 -0.890 -2.589
C -0.764 1.127 -0.214
H 1.673 0.160 0.322
H -0.063 1.964 -0.151
H -1.568 1.405 -0.896
H 1.657 -1.452 -1.823
H -0.745 -0.916 -0.866
H -2.109 0.074 1.085
H 0.661 -1.467 -3.123
H 1.147 0.984 -1.986

C#CN[C@@H](Cl)c1onnc1S[C@@H](S)NC#C, C8H7ClN4OS2:

Rotational constants (GHz): 0.498, 0.316, 0.247

23
C8H7ClN4OS2
H 0.818 -0.041 -0.774
N -1.004 -0.548 2.898
N 1.738 -0.255 -0.405
C -0.745 -0.169 -2.594
N -0.151 -1.296 3.428
H -0.179 0.085 -3.455
C -0.442 0.183 1.867
O 1.102 -1.084 2.760
H -2.935 1.694 -1.583
C 3.650 -0.125 -2.097
C 1.993 0.192 0.916
C 0.864 -0.186 1.810
S -1.318 1.372 0.945
H -2.691 -1.578 -0.590
C -2.622 0.299 0.273
C -1.395 -0.482 -1.627
C 2.741 -0.168 -1.308
H 2.919 -0.243 1.277
H -3.179 -0.132 1.101
S -3.797 1.368 -0.609
N -2.063 -0.794 -0.495
Cl 2.250 1.995 1.055
H 4.447 -0.087 -2.795

C#CN[C@@H](S)Sc1nnoc1[C@H](Cl)NC#C, C8H7ClN4OS2:

Rotational constants (GHz): 0.536, 0.293, 0.236

23
C8H7ClN4OS2
C -0.541 -0.102 1.648
C -0.616 1.241 1.025
H -0.962 -1.511 -3.249
S -1.867 0.681 -1.411
C -0.571 0.729 -2.693
H -0.565 1.715 -3.150
N 0.740 0.499 -2.137
H 1.013 0.413 2.894
N 0.726 -0.310 2.251
Cl -1.937 -0.244 2.818
N -0.368 3.431 0.800
N -0.921 3.010 -0.233
H 1.363 -2.611 -0.396
C 1.169 -1.726 -0.949
O -0.153 2.288 1.687
C 0.978 -0.688 -1.532
S -1.103 -0.413 -4.005
H -0.720 -0.861 0.895
C 1.335 -2.709 2.887
H 1.484 0.805 -2.745
C 1.044 -1.572 2.617
H 1.584 -3.704 3.156
C -1.112 1.639 -0.176

Nc1ccc(CC(=O)O/N=C\C=O)cc1, C10H10N2O3:

Rotational constants (GHz): 0.857, 0.343, 0.279

25
C10H10N2O3
C 1.327 1.542 -3.744
C 0.887 -0.495 2.625
C -1.968 -0.460 -0.625
O -0.484 -0.068 -2.576
C 0.298 0.701 2.213
H -2.383 0.535 -0.756
C -1.321 -0.937 -1.898
H 0.994 -2.610 2.265
H -0.629 -2.579 0.419
H 1.271 0.507 -4.097
O -1.423 -2.034 -2.358
H 1.775 0.260 4.287
H 0.561 1.626 2.711
C 0.414 1.948 -2.642
C -0.615 0.713 1.167
O 2.098 2.346 -4.215
N 1.851 -0.503 3.634
H 0.486 2.970 -2.294
H -2.773 -1.165 -0.429
C 0.542 -1.674 1.962
N -0.455 1.225 -2.044
H 1.945 -1.384 4.111
H -1.056 1.650 0.855
C -0.373 -1.654 0.920
C -0.967 -0.461 0.509